# Bond lengths and angles, computed (gas phase, atoms numbered as in the SMILES, hydrogens last)

## CS(=O)(=O)[C@@H]1C[C@@H](O)[C@@]1(F)CC(=O)[C@H]1CCC[C@H]2CCC[C@@H]21

bond     length (Å)
C1-S2    1.765
S2=O3    1.434
S2=O4    1.436
S2-C5    1.772
C5-C6    1.544
C6-C7    1.544
C7-O8    1.400
C7-C9    1.551
C9-F10   1.397
C9-C11   1.504
C11-C12  1.519
C12=O13  1.218
C12-C14  1.505
C14-C15  1.544
C15-C16  1.528
C16-C17  1.529
C17-C18  1.516
C18-C19  1.525
C19-C20  1.549
C20-C21  1.548
C21-C22  1.525
C9-C5    1.540
C22-C14  1.515
C22-C18  1.526

angle      value (degrees)
C1-S2-O3   107.4
C1-S2-O4   108.3
C1-S2-C5   106.8
O3-S2-O4   120.1
O3-S2-C5   107.2
O4-S2-C5   106.3
S2-C5-C6   123.8
S2-C5-C9   120.1
C6-C5-C9   89.4
C5-C6-C7   88.0
C6-C7-O8   110.2
C6-C7-C9   89.0
O8-C7-C9   113.0
C7-C9-F10  107.5

## CS(=O)(=O)[C@@H]1C[C@@H](O)[C@@]1(F)CC(=O)[C@H]1CCC[C@H]2CCC[C@H]21

bond     length (Å)
C1-S2    1.764
S2=O3    1.434
S2=O4    1.436
S2-C5    1.771
C5-C6    1.543
C6-C7    1.543
C7-O8    1.400
C7-C9    1.551
C9-F10   1.397
C9-C11   1.505
C11-C12  1.519
C12=O13  1.218
C12-C14  1.505
C14-C15  1.522
C15-C16  1.524
C16-C17  1.523
C17-C18  1.527
C18-C19  1.528
C19-C20  1.542
C20-C21  1.547
C21-C22  1.539
C9-C5    1.540
C22-C14  1.542
C22-C18  1.535

angle      value (degrees)
C1-S2-O3   107.4
C1-S2-O4   108.2
C1-S2-C5   107.0
O3-S2-O4   120.2
O3-S2-C5   107.0
O4-S2-C5   106.4
S2-C5-C6   123.5
S2-C5-C9   120.6
C6-C5-C9   89.5
C5-C6-C7   88.1
C6-C7-O8   110.1
C6-C7-C9   89.1
O8-C7-C9   113.0
C7-C9-F10  107.8

## C=C(/C=C/O)CC(C)=O

bond   length (Å)
C1=C2  1.342
C2-C3  1.457
C3=C4  1.341
C4-O5  1.356
C2-C6  1.507
C6-C7  1.522
C7-C8  1.505
C7=O9  1.211

angle     value (degrees)
C1-C2-C3  120.9
C1-C2-C6  120.8
C3-C2-C6  118.3
C2-C3-C4  124.4
C3-C4-O5  125.1
C2-C6-C7  113.3
C6-C7-C8  116.9
C6-C7-O9  121.1
C8-C7-O9  122.1

## C=C(/C=C\O)CC(C)=O

bond   length (Å)
C1=C2  1.344
C2-C3  1.458
C3=C4  1.348
C4-O5  1.345
C2-C6  1.515
C6-C7  1.514
C7-C8  1.498
C7=O9  1.218

angle     value (degrees)
C1-C2-C3  120.3
C1-C2-C6  119.1
C3-C2-C6  120.5
C2-C3-C4  131.2
C3-C4-O5  130.5
C2-C6-C7  109.9
C6-C7-C8  117.3
C6-C7-O9  121.0
C8-C7-O9  121.7

## COCC[C@@H](C#N)CCl

bond    length (Å)
C1-O2   1.410
O2-C3   1.410
C3-C4   1.512
C4-C5   1.531
C5-C6   1.468
C6#N7   1.157
C5-C8   1.527
C8-Cl9  1.780

angle      value (degrees)
C1-O2-C3   111.6
O2-C3-C4   108.0
C3-C4-C5   112.4
C4-C5-C6   110.3
C4-C5-C8   113.0
C6-C5-C8   107.9
C5-C6-N7   178.3
C5-C8-Cl9  110.8